Calculated conformers (gas phase, atoms numbered as in the SMILES, hydrogens last, machine-learned potential, ±0.4 kJ/mol):

**C=C[C@@H](N/C=C/CC#N)c1ccc(C#N)cc1**

| conformer | shape | energy above the lowest (kJ/mol) |
| --- | --- | --- |
| 1 | C1-C2-C3-N4 119°; C2-C3-N4-C5 -164°; C3-N4-C5-C6 -15°; C5-C6-C7-C8 -3°; C2-C3-C10-C11 81° | 0.00 |
| 2 | C1-C2-C3-N4 119°; C2-C3-N4-C5 -164°; C3-N4-C5-C6 -14°; C5-C6-C7-C8 115°; C2-C3-C10-C11 82° | 4.09 |
| 3 | C1-C2-C3-N4 -122°; C2-C3-N4-C5 -172°; C3-N4-C5-C6 7°; C5-C6-C7-C8 117°; C2-C3-C10-C11 84° | 6.66 |
| 4 | C1-C2-C3-N4 120°; C2-C3-N4-C5 -174°; C3-N4-C5-C6 149°; C5-C6-C7-C8 4°; C2-C3-C10-C11 -83° | 7.90 |
| 5 | C1-C2-C3-N4 -16°; C2-C3-N4-C5 -167°; C3-N4-C5-C6 -14°; C5-C6-C7-C8 114°; C2-C3-C10-C11 87° | 8.26 |

**C[Si](C)(C)CC(=O)CC(N)=O**

| conformer | shape | energy above the lowest (kJ/mol) |
| --- | --- | --- |
| 1 | C1-Si2-C5-C6 76°; Si2-C5-C6-O7 98°; C5-C6-C8-C9 120°; C6-C8-C9-N10 53°; C8-C9-N10-H25 -17°; hydrogen bond N10-H···O7 2.07 Å | 0.00 |
| 2 | C1-Si2-C5-C6 50°; Si2-C5-C6-O7 80°; C5-C6-C8-C9 -149°; C6-C8-C9-N10 -38°; C8-C9-N10-H25 18°; hydrogen bond N10-H···O7 1.97 Å | 6.17 |